Reaction energies, computed (gas phase, 298.15 K, ±0.6 kcal/mol):

reaction: type; heat of reaction (kcal/mol)
- C#CCC1C=C(CF)C1 + hydrogen chloride (Cl) = C#CCC1CC(CF)C1Cl: addition of hydrogen chloride to the C=C bond; -21.7
- C#CCC1C=C(CF)C1 + chlorine (ClCl) = C#CC(Cl)C1C=C(CF)C1 + hydrogen chloride (Cl): chlorination of a saturated carbon; -27.4